# Computed effects of one substituent (isolated molecules, 298.15 K, ±2 kJ/mol)

## Deprotonation enthalpy

substituent	molecule	product	deprotonation enthalpy (kJ/mol)
methylsulfonyl	C=CNC(C=C)S(C)(=O)=O	C=CN[C-](C=C)S(C)(=O)=O	1461
nitro	C=CNC(C=C)[N+](=O)[O-]	C=CN[C-](C=C)[N+](=O)[O-]	1421
cyano	C=CNC(C#N)C=C	C=CN[C-](C#N)C=C	1460
carboxy	C=CNC(C=C)C(=O)O	C=CN[C-](C=C)C(=O)O	1457
acetyl	C=CNC(C=C)C(C)=O	C=CN[C-](C=C)C(C)=O	1452
carbamoyl	C=CNC(C=C)C(N)=O	C=CN[C-](C=C)C(N)=O	1479
methoxycarbonyl	C=CNC(C=C)C(=O)OC	C=CN[C-](C=C)C(=O)OC	1470
formyl	C=CNC(C=C)C=O	C=CN[C-](C=C)C=O	1431

substituent	molecule	product	deprotonation enthalpy (kJ/mol)
H	CC(=O)CC(C)C	CC(=O)[CH-]C(C)C	1532
trifluoromethyl	CC(=O)CC(C)CC(F)(F)F	CC(=O)[CH-]C(C)CC(F)(F)F	1494
nitro	CC(=O)CC(C)C[N+](=O)[O-]	CC(=O)[CH-]C(C)C[N+](=O)[O-]	1476
methoxycarbonyl	COC(=O)CC(C)CC(C)=O	COC(=O)CC(C)[CH-]C(C)=O	1513
dimethylamino	CC(=O)CC(C)CN(C)C	CC(=O)[CH-]C(C)CN(C)C	1530
acetoxy	CC(=O)CC(C)COC(C)=O	CC(=O)[CH-]C(C)COC(C)=O	1508
ethyl	CCCC(C)CC(C)=O	CCCC(C)[CH-]C(C)=O	1519
aminomethyl	CC(=O)CC(C)CCN	CC(=O)[CH-]C(C)CCN	1499
acetamido	CC(=O)CC(C)CNC(C)=O	CC(=O)[CH-]C(C)CNC(C)=O	1460
hydroxymethyl	CC(=O)CC(C)CCO	CC(=O)[CH-]C(C)CCO	1490
methylsulfonyl	CC(=O)CC(C)CS(C)(=O)=O	CC(=O)[CH-]C(C)CS(C)(=O)=O	1470
cyano	CC(=O)CC(C)CC#N	CC(=O)[CH-]C(C)CC#N	1483
methyl	CCC(C)CC(C)=O	CCC(C)[CH-]C(C)=O	1525
isopropyl	CC(=O)CC(C)CC(C)C	CC(=O)[CH-]C(C)CC(C)C	1515
phenyl	CC(=O)CC(C)Cc1ccccc1	CC(=O)[CH-]C(C)Cc1ccccc1	1512
tert-butyl	CC(=O)CC(C)CC(C)(C)C	CC(=O)[CH-]C(C)CC(C)(C)C	1522
formyl	CC(=O)CC(C)CC=O	CC(=O)[CH-]C(C)CC=O	1500
methoxy	COCC(C)CC(C)=O	COCC(C)[CH-]C(C)=O	1520
ethynyl	C#CCC(C)CC(C)=O	C#CCC(C)[CH-]C(C)=O	1512
benzyl	CC(=O)CC(C)CCc1ccccc1	CC(=O)[CH-]C(C)CCc1ccccc1	1508

## Oxime formation with NO

substituent	molecule	product	reaction enthalpy (kJ/mol)
cyano	N#CCC(=O)CC(N)=O	N#CCC(CC(N)=O)=NO + O	-50
trifluoromethyl	NC(=O)CC(=O)CC(F)(F)F	NC(=O)CC(CC(F)(F)F)=NO + O	-56
benzyl	NC(=O)CC(=O)CCc1ccccc1	NC(=O)CC(CCc1ccccc1)=NO + O	-43
acetamido	CC(=O)NCC(=O)CC(N)=O	CC(=O)NCC(CC(N)=O)=NO + O	-50
dimethylamino	CN(C)CC(=O)CC(N)=O	CN(C)CC(CC(N)=O)=NO + O	-52
methylsulfonyl	CS(=O)(=O)CC(=O)CC(N)=O	CS(=O)(=O)CC(CC(N)=O)=NO + O	-53
ethynyl	C#CCC(=O)CC(N)=O	C#CCC(CC(N)=O)=NO + O	-49
methoxy	COCC(=O)CC(N)=O	COCC(CC(N)=O)=NO + O	-51
ethyl	CCCC(=O)CC(N)=O	CCCC(CC(N)=O)=NO + O	-46
carboxy	NC(=O)CC(=O)CC(=O)O	NC(=O)CC(CC(=O)O)=NO + O	-54
4-aminophenyl	NC(=O)CC(=O)Cc1ccc(N)cc1	NC(=O)CC(Cc1ccc(N)cc1)=NO + O	-50
cyclopropyl	NC(=O)CC(=O)CC1CC1	NC(=O)CC(CC1CC1)=NO + O	-50
methoxycarbonyl	COC(=O)CC(=O)CC(N)=O	COC(=O)CC(CC(N)=O)=NO + O	-53
isopropyl	CC(C)CC(=O)CC(N)=O	CC(C)CC(CC(N)=O)=NO + O	-51
H	CC(=O)CC(N)=O	CC(CC(N)=O)=NO + O	-48
aminomethyl	NCCC(=O)CC(N)=O	NCCC(CC(N)=O)=NO + O	-41
hydroxymethyl	NC(=O)CC(=O)CCO	NC(=O)CC(CCO)=NO + O	-47
hydroxy	NC(=O)CC(=O)CO	NC(=O)CC(CO)=NO + O	-45
chloro	NC(=O)CC(=O)CCl	NC(=O)CC(CCl)=NO + O	-57
4-chlorophenyl	NC(=O)CC(=O)Cc1ccc(Cl)cc1	NC(=O)CC(Cc1ccc(Cl)cc1)=NO + O	-53